Enthalpies of homolysis of CC(N=O)[N+](=O)[O-], calculated (isolated molecules, 298.15 K, some bonds left out, from a machine-learned potential, ±1.8 kJ/mol)

{"bond": "C-N", "radicals_formed": "C[CH]N=O + O=[N+][O-]", "enthalpy_of_homolysis_kj_per_mol": 108}
{"bond": "C-N", "radicals_formed": "C[CH][N+](=O)[O-] + [N]=O", "enthalpy_of_homolysis_kj_per_mol": 130}
{"bond": "C-C", "radicals_formed": "[CH3] (methyl radical) + O=N[CH][N+](=O)[O-]", "enthalpy_of_homolysis_kj_per_mol": 264}
{"bond": "C-H", "radicals_formed": "C[C](N=O)[N+](=O)[O-] + [H] (hydrogen atom)", "enthalpy_of_homolysis_kj_per_mol": 291}